## Acidities of C1CCNSCC1, calculated (isolated molecules, 298.15 K, ±0.019 eV)

| ion formed | atom | deprotonation enthalpy (eV) |
| --- | --- | --- |
| C1CC[N-]SCC1 | N | 16.237 |